Calculated isomers of C15H30N4O4 (gas phase, 298.15 K, machine-learned potential, ±0.3 kcal/mol)

isomer: relative enthalpy (kcal/mol)
CC(=O)N[C@@H]1C[C@@](CCO)([C@H](O)[C@@H]2CCCO[C@H](CN)N2)CN1: 0.0
CC(=O)N[C@@H]1C[C@@](CCO)([C@@H](O)[C@H]2CCCO[C@@H](CN)N2)CN1: 0.9
CC(=O)N[C@@H]1C[C@@](CCO)([C@@H](O)[C@@H]2CCCO[C@@H](CN)N2)CN1: 4.9
CC(=O)N[C@@H]1C[C@@](CCO)([C@@H](O)[C@@H]2CCCO[C@H](CN)N2)CN1: 6.0